**Calculated enthalpies of isomers (gas phase, 298.15 K, from a machine-learned potential, ±1.2 kJ/mol)**

**C11H18ClN3O4**

| isomer | enthalpy above the lowest of these (kJ/mol) |
| --- | --- |
| N[C@@]12C[C@@H](Cl)OC[C@H]1C[C@@H](O)C(/C=N/O)(/C=N/O)C2 | 0 |
| N[C@@]12C[C@@H](Cl)OC[C@H]1C[C@@H](O)[C@](/C=N\O)(/C=N/O)C2 | 2 |
| N[C@@]12C[C@@H](Cl)OC[C@@H]1C[C@@H](O)C(/C=N/O)(/C=N/O)C2 | 13 |
| N[C@@]12C[C@@H](Cl)OC[C@@H]1C[C@@H](O)[C@@](/C=N\O)(/C=N/O)C2 | 25 |

**C8H11BrN4O3S2**

| isomer | enthalpy above the lowest of these (kJ/mol) |
| --- | --- |
| CN[C@@](Br)(SC)c1nsnc1C(=O)OC/C=N/O | 0 |
| CN[C@@](Br)(SC)c1nsnc1C(=O)OC/C=N\O | 0 |